# Computed bond lengths and angles (isolated molecules, atoms numbered as in the SMILES, hydrogens last)

## OB(O)[N@]1C[C@@H]1[SiH3]

| bond | length (Å) |
| --- | --- |
| O1-B2 | 1.371 |
| B2-O3 | 1.365 |
| B2-N4 | 1.427 |
| N4-C5 | 1.438 |
| C5-C6 | 1.505 |
| C6-Si7 | 1.865 |
| C6-N4 | 1.456 |

| angle | value (degrees) |
| --- | --- |
| O1-B2-O3 | 119.0 |
| O1-B2-N4 | 122.4 |
| O3-B2-N4 | 118.5 |
| B2-N4-C5 | 129.4 |
| B2-N4-C6 | 128.2 |
| C5-N4-C6 | 62.7 |
| N4-C5-C6 | 59.3 |
| C5-C6-Si7 | 118.8 |
| C5-C6-N4 | 58.1 |
| Si7-C6-N4 | 120.1 |

## O[C@H]1C[N@]1C(F)F

| bond | length (Å) |
| --- | --- |
| O1-C2 | 1.379 |
| C2-C3 | 1.479 |
| C3-N4 | 1.478 |
| N4-C5 | 1.412 |
| C5-F6 | 1.369 |
| C5-F7 | 1.347 |
| N4-C2 | 1.445 |

| angle | value (degrees) |
| --- | --- |
| O1-C2-C3 | 123.8 |
| O1-C2-N4 | 117.2 |
| C3-C2-N4 | 60.7 |
| C2-C3-N4 | 58.5 |
| C3-N4-C5 | 117.9 |
| C3-N4-C2 | 60.8 |
| C5-N4-C2 | 118.5 |
| N4-C5-F6 | 113.3 |
| N4-C5-F7 | 109.1 |
| F6-C5-F7 | 105.9 |

## O[C@H]1C[N@@]1C(F)F

| bond | length (Å) |
| --- | --- |
| O1-C2 | 1.386 |
| C2-C3 | 1.467 |
| C3-N4 | 1.476 |
| N4-C5 | 1.419 |
| C5-F6 | 1.348 |
| C5-F7 | 1.354 |
| N4-C2 | 1.462 |

| angle | value (degrees) |
| --- | --- |
| O1-C2-C3 | 115.6 |
| O1-C2-N4 | 119.8 |
| C3-C2-N4 | 60.5 |
| C2-C3-N4 | 59.6 |
| C3-N4-C5 | 114.8 |
| C3-N4-C2 | 59.9 |
| C5-N4-C2 | 115.4 |
| N4-C5-F6 | 108.7 |
| N4-C5-F7 | 108.1 |
| F6-C5-F7 | 107.8 |